# Computed bond dissociation enthalpies (isolated molecules, 298.15 K, some bonds left out, from a machine-learned potential, ±2 kJ/mol)

## O=[N+]([O-])C1CCN(F)C1

bond	radicals formed	bond dissociation enthalpy (kJ/mol)
F-N	O=[N+]([O-])C1CC[N]C1 + [F]	289.7
C-H	O=[N+]([O-])[C]1CCN(F)C1 + [H]	398.3
C-H	O=[N+]([O-])C1[CH]CN(F)C1 + [H]	417.9
C-N	O=[N+][O-] + FN1C[CH]CC1	251.8

## ON=Cc1ccccn1

bond	radicals formed	bond dissociation enthalpy (kJ/mol)
N-O	[OH] + [N]=Cc1ccccn1	263.3
C-C	[CH]=NO + [c]1ccccn1	451.7
O-H	[O]N=Cc1ccccn1 + [H]	347.2
C-H	ON=Cc1[c]cccn1 + [H]	477.5
C-H	ON=Cc1c[c]ccn1 + [H]	469.5
C-H	ON=Cc1cc[c]cn1 + [H]	475.4
C-H	ON=Cc1ccc[c]n1 + [H]	450.6

## CC(=O)Nc1ccc2c(F)c[nH]c2c1

bond	radicals formed	bond dissociation enthalpy (kJ/mol)
C-C	[CH3] + O=[C]Nc1ccc2c(F)c[nH]c2c1	367.9
C-N	C[C]=O + [NH]c1ccc2c(F)c[nH]c2c1	339.9
C-N	CC([NH])=O + Fc1c[nH]c2c[c]ccc12	462.4
C-F	CC(=O)Nc1ccc2[c]c[nH]c2c1 + [F]	533.3
C-H	[CH2]C(=O)Nc1ccc2c(F)c[nH]c2c1 + [H]	408.7
N-H	CC(=O)[N]c1ccc2c(F)c[nH]c2c1 + [H]	392.4
C-H	CC(=O)Nc1[c]cc2c(F)c[nH]c2c1 + [H]	474.8
C-H	CC(=O)Nc1c[c]c2c(F)c[nH]c2c1 + [H]	477.4
C-H	CC(=O)Nc1ccc2c(F)[c][nH]c2c1 + [H]	500.5
N-H	CC(=O)Nc1ccc2c(c1)[N]C=C2F + [H]	365.7
C-H	CC(=O)Nc1[c]c2[nH]cc(F)c2cc1 + [H]	478.2

## CC(=O)Nc1coc(C(C)(C)C)n1

bond	radicals formed	bond dissociation enthalpy (kJ/mol)
C-C	[CH3] + CC(C)(C)c1nc(N[C]=O)co1	376.2
C-N	C[C]=O + CC(C)(C)c1nc([NH])co1	343.8
C-N	CC([NH])=O + CC(C)(C)c1n[c]co1	497.9
C-C	CC(=O)Nc1co[c]n1 + C[C](C)C	462.6
C-C	C[C](C)c1nc(NC(C)=O)co1 + [CH3]	310.0
C-H	[CH2]C(=O)Nc1coc(C(C)(C)C)n1 + [H]	408.9
N-H	CC(=O)[N]c1coc(C(C)(C)C)n1 + [H]	402.5
C-H	CC(=O)Nc1[c]oc(C(C)(C)C)n1 + [H]	515.9
C-H	[CH2]C(C)(C)c1nc(NC(C)=O)co1 + [H]	430.1